Calculated conformers (gas phase, atoms numbered as in the SMILES, hydrogens last, from a machine-learned potential, ±0.1 kcal/mol)

C=CO[C@@H](/C=C/B(O)O)C(F)(F)F:

| conformer | shape | ΔE (kcal/mol) |
| --- | --- | --- |
| 1 | C1-C2-O3-C4 -9°; C2-O3-C4-C5 85°; O3-C4-C5-C6 3°; C5-C6-B7-O8 -176°; C6-B7-O8-H20 0° | 0.00 |
| 2 | C1-C2-O3-C4 -2°; C2-O3-C4-C5 78°; O3-C4-C5-C6 -145°; C5-C6-B7-O8 176°; C6-B7-O8-H20 -1° | 0.66 |
| 3 | C1-C2-O3-C4 -175°; C2-O3-C4-C5 82°; O3-C4-C5-C6 2°; C5-C6-B7-O8 3°; C6-B7-O8-H20 -180° | 1.13 |
| 4 | C1-C2-O3-C4 -177°; C2-O3-C4-C5 74°; O3-C4-C5-C6 -126°; C5-C6-B7-O8 -1°; C6-B7-O8-H20 -180° | 3.99 |

C=CO[C@@H](/C=C\B(O)O)C(F)(F)F:

| conformer | shape | ΔE (kcal/mol) |
| --- | --- | --- |
| 1 | C1-C2-O3-C4 1°; C2-O3-C4-C5 82°; O3-C4-C5-C6 -144°; C5-C6-B7-O8 -160°; C6-B7-O8-H20 3° | 0.00 |
| 2 | C1-C2-O3-C4 -2°; C2-O3-C4-C5 78°; O3-C4-C5-C6 -142°; C5-C6-B7-O8 136°; C6-B7-O8-H20 178° | 0.64 |
| 3 | C1-C2-O3-C4 -1°; C2-O3-C4-C5 80°; O3-C4-C5-C6 -145°; C5-C6-B7-O8 -166°; C6-B7-O8-H20 180° | 2.52 |
| 4 | C1-C2-O3-C4 0°; C2-O3-C4-C5 82°; O3-C4-C5-C6 -141°; C5-C6-B7-O8 8°; C6-B7-O8-H20 -180° | 2.53 |
| 5 | C1-C2-O3-C4 171°; C2-O3-C4-C5 150°; O3-C4-C5-C6 -142°; C5-C6-B7-O8 -173°; C6-B7-O8-H20 180° | 4.21 |

C=CO[C@@H](/C=C/B(O)O)C1CCC1:

| conformer | shape | ΔE (kcal/mol) |
| --- | --- | --- |
| 1 | C1-C2-O3-C4 -1°; C2-O3-C4-C5 75°; O3-C4-C5-C6 -142°; C5-C6-B7-O8 1°; C6-B7-O8-H20 0° | 0.00 |
| 2 | C1-C2-O3-C4 -2°; C2-O3-C4-C5 77°; O3-C4-C5-C6 -138°; C5-C6-B7-O8 3°; C6-B7-O8-H20 -179° | 0.11 |
| 3 | C1-C2-O3-C4 -1°; C2-O3-C4-C5 76°; O3-C4-C5-C6 -137°; C5-C6-B7-O8 -177°; C6-B7-O8-H20 0° | 1.11 |